Computed positions (bohr) and forces (hartree/bohr, ±0.00018), a distorted molecule. Atoms in the order of the SMILES, hydrogens last

CP(C)[C@@H](C#N)C[S@@](C)=O

Energy above the relaxed shape: 0.0713 hartree

atom	x (bohr)	y (bohr)	z (bohr)	Fx (hartree/bohr)	Fy (hartree/bohr)	Fz (hartree/bohr)
C1	4.317	-1.183	1.868	-0.0011	0.0120	-0.0029
P2	1.266	-2.826	1.536	0.0062	-0.0073	0.0205
C3	0.545	-3.142	4.990	0.0038	-0.0525	-0.0115
C4	-0.984	-0.279	0.828	0.0333	0.0627	0.0062
C5	-0.543	1.959	2.652	-0.0763	-0.2898	-0.2163
N6	-0.192	3.533	3.817	0.0608	0.2598	0.1944
C7	-0.571	0.771	-1.951	-0.0425	-0.0637	0.0251
S8	-3.241	2.610	-2.952	0.0055	0.0205	0.0779
C9	-2.519	2.631	-5.966	0.0688	-0.0093	-0.1033
O10	-5.455	1.047	-2.465	-0.0205	-0.0161	-0.0025
H11	5.698	-2.507	2.575	0.0018	-0.0085	0.0026
H12	4.296	0.418	3.229	-0.0030	-0.0064	-0.0129
H13	5.013	-0.627	-0.012	-0.0031	0.0039	0.0075
H14	0.879	-1.428	6.067	-0.0056	-0.0010	0.0018
H15	-1.365	-4.092	5.197	0.0179	0.0218	0.0011
H16	1.867	-4.739	5.618	-0.0133	0.0262	-0.0041
H17	-2.817	-1.119	1.055	-0.0122	0.0038	-0.0007
H18	-0.545	-1.068	-2.980	0.0004	0.0170	-0.0084
H19	1.085	1.776	-2.193	0.0360	0.0205	-0.0016
H20	-0.553	3.712	-6.337	-0.0402	-0.0283	0.0147
H21	-3.784	3.773	-7.038	-0.0172	0.0072	-0.0044
H22	-2.447	0.674	-6.914	0.0005	0.0273	0.0170